Relaxed molecules: calculated positions (Å); atoms in the order of the SMILES, hydrogens last

NCC[C@@H](F)C(N)=O:

atom	x (Å)	y (Å)	z (Å)
N1	-2.438	-0.004	-0.500
C2	-1.518	1.099	-0.232
C3	-0.301	0.589	0.524
C4	0.485	-0.421	-0.279
F5	1.016	0.207	-1.412
C6	1.602	-1.038	0.543
N7	2.849	-0.851	0.062
O8	1.344	-1.645	1.566
H9	-3.174	0.289	-1.126
H10	-2.885	-0.306	0.356
H11	-1.200	1.511	-1.189
H12	-1.968	1.917	0.339
H13	0.355	1.420	0.788
H14	-0.605	0.100	1.451
H15	-0.170	-1.216	-0.633
H16	2.992	-0.380	-0.811
H17	3.617	-1.272	0.551

Bonds of each atom but hydrogen, with their lengths:
N1: C2 1.461, H9 1.010, H10 1.012
C2: N1 1.461, C3 1.521, H11 1.089, H12 1.094
C3: C2 1.521, C4 1.511, H13 1.091, H14 1.091
C4: C3 1.511, F5 1.400, C6 1.518, H15 1.089
F5: C4 1.400
C6: C4 1.518, N7 1.350, O8 1.217
N7: C6 1.350, H16 1.002, H17 1.003
O8: C6 1.217

Angles: N1–C2–C3 110°, C2–C3–C4 112°, C3–C4–F5 109°, C3–C4–C6 112°, F5–C4–C6 110°, C4–C6–N7 116°, C4–C6–O8 120°, N7–C6–O8 124°

C4 [C@@H]: H15, F5, C6 clockwise seen from C3

O=C(O)[C@@H](CCCl)c1ccccc1:

atom	x (Å)	y (Å)	z (Å)
O1	2.882	-0.852	-0.749
C2	2.240	0.167	-0.732
O3	2.788	1.368	-0.467
C4	0.752	0.269	-0.963
C5	0.280	-0.886	-1.847
C6	-1.209	-0.864	-2.106
Cl7	-1.705	0.615	-2.991
C8	0.042	0.284	0.376
C9	-0.866	1.298	0.677
C10	-1.555	1.289	1.885
C11	-1.341	0.268	2.803
C12	-0.434	-0.745	2.510
C13	0.253	-0.737	1.302
H14	3.723	1.208	-0.289
H15	0.559	1.218	-1.462
H16	0.821	-0.865	-2.794
H17	0.526	-1.830	-1.358
H18	-1.511	-1.703	-2.725
H19	-1.779	-0.871	-1.182
H20	-1.039	2.088	-0.041
H21	-2.258	2.080	2.107
H22	-1.876	0.262	3.742
H23	-0.260	-1.539	3.222
H24	0.964	-1.524	1.079

Bonds of each atom but hydrogen, with their lengths:
O1: C2 1.204
C2: O1 1.204, O3 1.346, C4 1.509
O3: C2 1.346, H14 0.965
C4: C2 1.509, C5 1.529, C8 1.516, H15 1.089
C5: C4 1.529, C6 1.512, H16 1.091, H17 1.091
C6: C5 1.512, Cl7 1.794, H18 1.085, H19 1.086
Cl7: C6 1.794
C8: C4 1.516, C9 1.394, C13 1.394
C9: C8 1.394, C10 1.391, H20 1.081
C10: C9 1.391, C11 1.390, H21 1.081
C11: C10 1.390, C12 1.391, H22 1.081
C12: C11 1.391, C13 1.390, H23 1.081
C13: C8 1.394, C12 1.390, H24 1.084

Angles: O1–C2–O3 123°, O1–C2–C4 125°, O3–C2–C4 112°, C2–C4–C5 110°, C2–C4–C8 109°, C5–C4–C8 112°, C4–C5–C6 113°, C5–C6–Cl7 112°, C4–C8–C9 120°, C4–C8–C13 121°, C9–C8–C13 119°, C8–C9–C10 120°, C9–C10–C11 120°, C10–C11–C12 120°, C11–C12–C13 120°, C8–C13–C12 120°

C4 [C@@H]: H15, C5, C8 clockwise seen from C2